**Computed geometry and vibrations (gas phase, Å, at the energy minimum)**

O=C(c1cnc2c(n1)[C@H]1CCC[C@@H]1N2)[C@H]1CCCc2ccccc21, C20H21N3O:

45
O=C(c1cnc2c(n1)[C@H]1CCC[C@@H]1N2)[C@H]1CCCc2ccccc21
C 2.1118 3.8754 0.2570
N 2.0183 -1.2462 2.7921
H 0.9109 -3.5896 -3.0135
C 0.9610 2.8228 0.1059
H -2.7963 -2.9915 0.0704
H 3.5969 0.8278 3.1015
H 0.5137 -1.6397 -4.5013
H -1.1290 0.0825 -3.8435
C -0.4949 -2.9247 -1.5375
H -4.3548 0.4996 -0.3445
C 2.5153 2.0532 1.7099
C -2.6228 0.2225 -1.6009
H 0.5828 2.7681 -0.9117
N 0.0721 -0.4333 0.8715
H -4.2956 -1.0593 -1.1584
C 1.1233 0.2881 1.1520
H -3.7482 -1.2499 1.3031
H 2.4720 4.2036 -0.7156
C 0.9284 -1.9834 2.4946
N 3.1124 0.8152 2.2168
H -2.3935 -0.1553 1.0411
C -2.1452 -2.1195 0.1667
C -1.6408 -0.8514 -1.9876
H 1.7489 4.7599 0.7767
C -0.9403 -0.7613 -3.1908
C -3.0134 -0.9179 0.5690
C 1.6519 1.5529 0.5584
O -1.3734 -3.4835 1.9691
C 2.0968 -0.1240 2.1102
C -0.0176 -1.7291 -3.5641
H 4.0357 2.8104 0.4029
C -1.4088 -1.9433 -1.1477
C -1.1955 -2.4862 1.2960
H 0.1260 3.0632 0.7637
H 2.3517 1.2408 -0.2304
H -0.3300 -3.7802 -0.8928
H 1.8381 2.4679 2.4728
H 3.7269 3.8843 1.7731
H 0.8070 -2.9201 3.0187
H -3.0744 0.6419 -2.5010
C -0.0277 -1.5963 1.5675
C -3.6871 -0.3065 -0.6501
C 0.2048 -2.8213 -2.7315
H -2.0811 1.0350 -1.1050
C 3.2635 3.1984 1.0671

Harmonic vibrations (cm^-1): 24, 25, 30, 72, 85, 97, 108, 146, 159, 164, 205, 230, 279, 309, 318, 329, 356, 369, 400, 430, 439, 447, 470, 487, 506, 541, 558, 582, 605, 614, 621, 638, 672, 694, 730, 746, 757, 766, 772, 797, 808, 831, 844, 872, 877, 886, 907, 914, 940, 955, 962, 968, 971, 992, 997, 1012, 1019, 1057, 1065, 1081, 1102, 1109, 1119, 1140, 1144, 1168, 1175, 1175, 1194, 1202, 1209, 1218, 1232, 1237, 1262, 1270, 1274, 1275, 1287, 1293, 1312, 1315, 1328, 1330, 1333, 1354, 1365, 1374, 1382, 1385, 1391, 1415, 1427, 1458, 1471, 1477, 1486, 1494, 1495, 1502, 1509, 1523, 1532, 1613, 1628, 1636, 1652, 1732, 2946, 2976, 3010, 3030, 3044, 3051, 3063, 3065, 3073, 3076, 3084, 3102, 3109, 3121, 3133, 3160, 3164, 3187, 3203, 3213, 3588
Zero-point energy: 10.287 eV
Entropy at 298.15 K (vibrations below 60 cm^-1 counted as 60): 585.5 J/(mol K)
Rotational constants (GHz): 0.349, 0.192, 0.161

O=C(c1cnc[nH]1)n1c(B(O)O)cnc1S(=O)(=O)C[N+](=O)[O-], C8H8BN5O7S:

30
O=C(c1cnc[nH]1)n1c(B(O)O)cnc1S(=O)(=O)C[N+](=O)[O-]
S -0.2072 -0.3995 2.1726
H 3.4741 1.4437 -0.5255
H -0.3962 2.5973 0.5742
O 1.2055 -0.4935 1.9903
N -0.0979 -3.1106 2.1954
N -2.2112 -0.7702 0.4268
O -0.1205 -3.1751 0.9771
C 1.0376 0.2887 -0.8006
C -1.2521 -0.3827 -1.5954
O -0.1631 0.8890 -3.4552
C 2.7054 3.1725 0.4393
O -0.7910 0.5944 3.0091
O 1.7672 -0.3963 -1.4660
C -0.8049 -1.9601 2.8189
C 0.6670 2.5531 0.4100
H -0.5937 -1.9561 3.8835
N 1.4957 3.5625 0.7971
C 1.3905 1.5451 -0.1925
N 2.6950 1.9682 -0.1664
O 0.4391 -3.9018 2.9495
H -3.3440 -1.0423 -1.3557
H -1.8653 -2.0366 2.5937
H -0.0605 0.9756 -4.4055
H 3.6107 3.7310 0.6006
H -2.1877 -1.5363 -3.7524
O -1.6721 -0.7998 -4.0810
C -2.3924 -0.7761 -0.9273
B -1.0128 -0.1082 -3.1130
N -0.3408 -0.1106 -0.5897
C -0.9744 -0.3651 0.5881

Harmonic vibrations (cm^-1): 20, 27, 31, 40, 46, 65, 88, 89, 103, 135, 139, 176, 184, 204, 215, 247, 266, 294, 344, 365, 386, 403, 460, 480, 508, 529, 551, 559, 576, 594, 612, 620, 646, 650, 674, 694, 713, 743, 777, 820, 866, 873, 888, 889, 934, 943, 948, 976, 1011, 1026, 1039, 1112, 1150, 1168, 1172, 1192, 1214, 1251, 1272, 1290, 1319, 1341, 1355, 1394, 1395, 1406, 1410, 1430, 1442, 1462, 1465, 1487, 1568, 1592, 1622, 1780, 3106, 3194, 3248, 3255, 3268, 3652, 3858, 3889
Zero-point energy: 5.407 eV
Entropy at 298.15 K (vibrations below 60 cm^-1 counted as 60): 620.9 J/(mol K)
Rotational constants (GHz): 0.330, 0.257, 0.180